**Calculated conformers (gas phase, atoms numbered as in the SMILES, hydrogens last, ±0.1 kcal/mol)**

**CC(=O)c1cc(F)c(C(C)C)cn1**

conformer: shape | ΔE (kcal/mol)
1: C1-C2-C4-C5 180°; C6-C8-C9-C10 -62° | 0.00
2: C1-C2-C4-C5 2°; C6-C8-C9-C10 -63° | 5.83

**CC(=O)c1cc(F)c(OC(F)(F)F)cc1C**

1: C1-C2-C4-C5 3°; C6-C8-O9-C10 -97°; C8-O9-C10-F11 -65° | 0.00
2: C1-C2-C4-C5 14°; C6-C8-O9-C10 -96°; C8-O9-C10-F11 55° | 0.01
3: C1-C2-C4-C5 -14°; C6-C8-O9-C10 -97°; C8-O9-C10-F11 175° | 0.02
4: C1-C2-C4-C5 -6°; C6-C8-O9-C10 177°; C8-O9-C10-F11 -59° | 0.39
5: C1-C2-C4-C5 -8°; C6-C8-O9-C10 -58°; C8-O9-C10-F11 -20° | 1.74

**CC(=O)c1cc(N(C)[C@H]2CCC[C@@H]3SCCC[C@@H]3CC2)ccn1**

1: C1-C2-C4-C5 179°; C5-C6-N7-C8 -173°; C6-N7-C9-C10 -66°; C12 on C13 equatorial; C19 on C18 axial | 0.00
2: C1-C2-C4-C5 179°; C5-C6-N7-C8 9°; C6-N7-C9-C10 127°; C12 on C13 axial; C19 on C18 equatorial | 0.87
3: C1-C2-C4-C5 179°; C5-C6-N7-C8 10°; C6-N7-C9-C10 121°; C12 on C13 axial; C19 on C18 equatorial | 1.35
4: C1-C2-C4-C5 178°; C5-C6-N7-C8 178°; C6-N7-C9-C10 -75°; C12 on C13 axial; C19 on C18 equatorial | 3.09
5: C1-C2-C4-C5 -178°; C5-C6-N7-C8 178°; C6-N7-C9-C10 -69° | 3.86

**CC(=O)c1cc(N)cc(NO)c1N**

1: C1-C2-C4-C5 -1°; C5-C6-N7-H18 -25°; C8-C9-N10-O11 -15°; C9-N10-O11-H22 124°; C9-C12-N13-H23 173°; hydrogen bond N13-H···O3 1.90 Å | 0.00
2: C1-C2-C4-C5 1°; C5-C6-N7-H18 -153°; C8-C9-N10-O11 15°; C9-N10-O11-H22 -124°; C9-C12-N13-H23 -41°; hydrogen bond N13-H···O3 1.90 Å | 0.15
3: C1-C2-C4-C5 0°; C5-C6-N7-H18 -153°; C8-C9-N10-O11 -122°; C9-N10-O11-H22 117°; C9-C12-N13-H23 -173°; hydrogen bond N13-H···O3 1.90 Å; hydrogen bond N13-H···O11 2.11 Å | 1.73
4: C1-C2-C4-C5 -1°; C5-C6-N7-H18 152°; C8-C9-N10-O11 -17°; C9-N10-O11-H22 -54°; C9-C12-N13-H23 44°; hydrogen bond N13-H···O3 1.90 Å | 2.36

**CC(=O)c1cc(NC(=O)CC=O)sn1**

1: C1-C2-C4-C5 -180°; C5-C6-N7-C8 180°; C6-N7-C8-O9 0°; N7-C8-C10-C11 0°; C8-C10-C11-O12 0°; hydrogen bond N7-H···O12 1.91 Å | 0.00
2: C1-C2-C4-C5 -180°; C5-C6-N7-C8 -179°; C6-N7-C8-O9 -1°; N7-C8-C10-C11 122°; C8-C10-C11-O12 -133° | 2.72
3: C1-C2-C4-C5 -179°; C5-C6-N7-C8 0°; C6-N7-C8-O9 0°; N7-C8-C10-C11 -1°; C8-C10-C11-O12 1°; hydrogen bond N7-H···O12 1.88 Å | 3.71
4: C1-C2-C4-C5 0°; C5-C6-N7-C8 -180°; C6-N7-C8-O9 0°; N7-C8-C10-C11 -1°; C8-C10-C11-O12 1°; hydrogen bond N7-H···O12 1.90 Å | 5.53
5: C1-C2-C4-C5 -179°; C5-C6-N7-C8 -3°; C6-N7-C8-O9 1°; N7-C8-C10-C11 -123°; C8-C10-C11-O12 135° | 6.57

**CC(=O)c1cc(NN)c(/N=N/[C@]23CCCCN[C@H]2CCCC3)[nH]1**

1: C1-C2-C4-C5 -1°; C5-C6-N7-N8 -28°; C6-N7-N8-H29 -92°; C6-C9-N10-N11 6°; N10-N11-C12-C13 -179°; N11 on C12 equatorial; C13 on C12 axial; N17 on C18 equatorial; hydrogen bond N7-H···N11 2.12 Å | 0.00
2: C1-C2-C4-C5 -1°; C5-C6-N7-N8 -23°; C6-N7-N8-H29 -36°; C6-C9-N10-N11 0°; N10-N11-C12-C13 -63°; hydrogen bond N7-H···N11 2.19 Å | 1.33
3: C1-C2-C4-C5 0°; C5-C6-N7-N8 155°; C6-N7-N8-H29 80°; C6-C9-N10-N11 -178°; N10-N11-C12-C13 -37°; N11 on C12 equatorial; C13 on C12 axial; N17 on C18 equatorial | 1.38
4: C1-C2-C4-C5 2°; C5-C6-N7-N8 -35°; C6-N7-N8-H29 152°; C6-C9-N10-N11 178°; N10-N11-C12-C13 154° | 2.36
5: C1-C2-C4-C5 -180°; C5-C6-N7-N8 -26°; C6-N7-N8-H29 83°; C6-C9-N10-N11 4°; N10-N11-C12-C13 178°; N11 on C12 equatorial; C13 on C12 axial; N17 on C18 equatorial; hydrogen bond N7-H···N11 2.17 Å | 3.10